Bonds broken and formed (computed, gas phase, 298.15 K, bond dissociation enthalpies in kcal/mol, machine-learned potential, ±0.5 kcal/mol):

CC(=O)CC=CC1CC1 + CCl (chloromethane) → CC(=O)CC=CC1CC1C + Cl (hydrogen chloride); broken C-H in CC(=O)CC=CC1CC1 108.6, C-Cl in CCl (chloromethane) 83.6; formed C-C in CC(=O)CC=CC1CC1C 98.2, H-Cl in Cl (hydrogen chloride) 103.0; ΔH 192.2 - 201.2 = -9.0 kcal/mol

CC(=O)CC=CCC(C)=O + Cl (hydrogen chloride) → CC(=O)CC=CCl + CC(C)=O (acetone); broken C-C in CC(=O)CC=CCC(C)=O 95.9, Cl-H in Cl (hydrogen chloride) 103.0; formed C-Cl in CC(=O)CC=CCl 96.0, C-H in CC(C)=O (acetone) 96.4; ΔH 198.9 - 192.4 = 6.5 kcal/mol